**Bond strengths, calculated (gas phase, 298.15 K, some bonds left out, from a machine-learned potential, ±0.5 kcal/mol)**

**CC(=O)Oc1nc2ccc(C(C)C)cc2[nH]1**

bond,radicals formed,bond dissociation enthalpy (kcal/mol)
C-H,CC(=O)Oc1nc2[c]cc(C(C)C)cc2[nH]1 + hydrogen atom ([H]),114.3
C-H,CC(=O)Oc1nc2ccc(C(C)C)[c]c2[nH]1 + hydrogen atom ([H]),113.3
C-H,CC(=O)Oc1nc2c[c]c(C(C)C)cc2[nH]1 + hydrogen atom ([H]),112.3
C-O,CC([O])=O + CC(C)c1ccc2n[c][nH]c2c1,106.1
C-H,[CH2]C(C)c1ccc2nc(OC(C)=O)[nH]c2c1 + hydrogen atom ([H]),101.5
C-C,CC(=O)Oc1nc2cc[c]cc2[nH]1 + isopropyl radical (C[CH]C),100.9
C-H,[CH2]C(=O)Oc1nc2ccc(C(C)C)cc2[nH]1 + hydrogen atom ([H]),98.1
N-H,CC(=O)OC1=Nc2ccc(C(C)C)cc2[N]1 + hydrogen atom ([H]),97.6
C-C,methyl radical ([CH3]) + CC(C)c1ccc2nc(O[C]=O)[nH]c2c1,95.9
C-H,C[C](C)c1ccc2nc(OC(C)=O)[nH]c2c1 + hydrogen atom ([H]),86.7
C-C,C[CH]c1ccc2nc(OC(C)=O)[nH]c2c1 + methyl radical ([CH3]),76.1
C-O,acetyl radical (C[C]=O) + CC(C)c1ccc2nc([O])[nH]c2c1,65.6

**Fc1ccc(C2CCC=CC2CCl)cc1**

bond,radicals formed,bond dissociation enthalpy (kcal/mol)
C-F,fluorine atom ([F]) + ClCC1C=CCCC1c1cc[c]cc1,126.6
C-H,Fc1[c]cc(C2CCC=CC2CCl)cc1 + hydrogen atom ([H]),114.9
C-H,Fc1c[c]c(C2CCC=CC2CCl)cc1 + hydrogen atom ([H]),112.2
C-H,Fc1ccc(C2CCC=[C]C2CCl)cc1 + hydrogen atom ([H]),109.9
C-H,Fc1ccc(C2CC[C]=CC2CCl)cc1 + hydrogen atom ([H]),109.7
C-C,Fc1cc[c]cc1 + ClCC1[CH]CCC=C1,103.7
C-H,Fc1ccc(C2[CH]CC=CC2CCl)cc1 + hydrogen atom ([H]),98.7
C-H,Fc1ccc(C2CCC=CC2[CH]Cl)cc1 + hydrogen atom ([H]),98.2
C-H,Fc1ccc([C]2CCC=CC2CCl)cc1 + hydrogen atom ([H]),89.1
C-Cl,[CH2]C1C=CCCC1c1ccc(F)cc1 + chlorine atom ([Cl]),86.0
C-H,Fc1ccc(C2C[CH]C=CC2CCl)cc1 + hydrogen atom ([H]),84.0
C-H,Fc1ccc(C2CCC=C[C]2CCl)cc1 + hydrogen atom ([H]),82.6
C-C,Fc1ccc(C2[CH]C=CCC2)cc1 + [CH2]Cl,73.5

**Cc1cccc(OCC(C)C)c1**

bond,radicals formed,bond dissociation enthalpy (kcal/mol)
C-H,Cc1[c]ccc(OCC(C)C)c1 + hydrogen atom ([H]),113.5
C-H,Cc1cc[c]c(OCC(C)C)c1 + hydrogen atom ([H]),112.9
C-H,Cc1[c]c(OCC(C)C)ccc1 + hydrogen atom ([H]),112.5
C-H,Cc1c[c]cc(OCC(C)C)c1 + hydrogen atom ([H]),112.2
C-C,methyl radical ([CH3]) + CC(C)COc1c[c]ccc1,102.9
C-H,[CH2]C(C)COc1cccc(C)c1 + hydrogen atom ([H]),102.0
C-O,Cc1c[c]ccc1 + CC(C)C[O],101.7
C-H,C[C](C)COc1cccc(C)c1 + hydrogen atom ([H]),97.9
C-H,Cc1cccc(O[CH]C(C)C)c1 + hydrogen atom ([H]),96.7
C-C,C[CH]COc1cccc(C)c1 + methyl radical ([CH3]),89.9
C-H,[CH2]c1cccc(OCC(C)C)c1 + hydrogen atom ([H]),89.4
C-C,[CH2]Oc1cccc(C)c1 + isopropyl radical (C[CH]C),87.0
C-O,Cc1cccc([O])c1 + [CH2]C(C)C,67.5

**COC(=O)C1CCC(N(C)C)C1**

bond,radicals formed,bond dissociation enthalpy (kcal/mol)
C-O,methoxy radical (C[O]) + CN(C)C1CCC([C]=O)C1,100.3
C-H,[CH2]OC(=O)C1CCC(N(C)C)C1 + hydrogen atom ([H]),99.4
C-H,COC(=O)C1C[CH]C(N(C)C)C1 + hydrogen atom ([H]),98.3
C-H,COC(=O)C1[CH]C(N(C)C)CC1 + hydrogen atom ([H]),98.3
C-H,COC(=O)C1[CH]CC(N(C)C)C1 + hydrogen atom ([H]),97.2
C-H,[CH2]N(C)C1CCC(C(=O)OC)C1 + hydrogen atom ([H]),92.9
C-C,CO[C]=O + CN(C)C1C[CH]CC1,90.4
C-H,COC(=O)C1CC[C](N(C)C)C1 + hydrogen atom ([H]),90.4
C-H,COC(=O)[C]1CCC(N(C)C)C1 + hydrogen atom ([H]),88.6
C-O,methyl radical ([CH3]) + CN(C)C1CCC(C([O])=O)C1,87.3
C-N,C[N]C1CCC(C(=O)OC)C1 + methyl radical ([CH3]),78.0
C-N,COC(=O)C1C[CH]CC1 + C[N]C,77.1

**CC(C)c1ccccc1N**

bond,radicals formed,bond dissociation enthalpy (kcal/mol)
C-H,CC(C)c1c[c]ccc1N + hydrogen atom ([H]),113.3
C-H,CC(C)c1ccc[c]c1N + hydrogen atom ([H]),112.8
C-H,CC(C)c1cc[c]cc1N + hydrogen atom ([H]),112.7
C-H,CC(C)c1[c]cccc1N + hydrogen atom ([H]),111.2
C-N,CC(C)c1[c]cccc1 + amino radical ([NH2]),102.4
C-H,[CH2]C(C)c1ccccc1N + hydrogen atom ([H]),101.6
C-C,isopropyl radical (C[CH]C) + Nc1[c]cccc1,100.3
C-H,C[C](C)c1ccccc1N + hydrogen atom ([H]),89.3
N-H,CC(C)c1ccccc1[NH] + hydrogen atom ([H]),89.3
C-C,methyl radical ([CH3]) + C[CH]c1ccccc1N,75.5

**FC(F)(F)CS**

bond,radicals formed,bond dissociation enthalpy (kcal/mol)
C-F,fluorine atom ([F]) + F[C](F)CS,125.9
C-H,FC(F)(F)[CH]S + hydrogen atom ([H]),95.0
C-C,F[C](F)F + [CH2]S,92.7
S-H,FC(F)(F)C[S] + hydrogen atom ([H]),87.9
C-S,[CH2]C(F)(F)F + sulfanyl radical ([SH]),75.4

**NC(=O)ONC1Cc2cnc(CCc3cnsn3)cc2N1**

bond,radicals formed,bond dissociation enthalpy (kcal/mol)
N-H,[NH]C(=O)ONC1Cc2cnc(CCc3cnsn3)cc2N1 + hydrogen atom ([H]),113.8
C-H,NC(=O)ONC1Cc2cnc(CCc3[c]nsn3)cc2N1 + hydrogen atom ([H]),113.1
C-H,NC(=O)ONC1Cc2cnc(CCc3cnsn3)[c]c2N1 + hydrogen atom ([H]),109.1
C-H,NC(=O)ONC1Cc2[c]nc(CCc3cnsn3)cc2N1 + hydrogen atom ([H]),107.2
C-C,[CH2]Cc1cc2c(cn1)CC(NOC(N)=O)N2 + [c]1cnsn1,106.6
C-N,amino radical ([NH2]) + O=[C]ONC1Cc2cnc(CCc3cnsn3)cc2N1,104.1
C-C,NC(=O)ONC1Cc2cn[c]cc2N1 + [CH2]Cc1cnsn1,100.2
C-H,NC(=O)ONC1Cc2cnc([CH]Cc3cnsn3)cc2N1 + hydrogen atom ([H]),94.8
N-H,NC(=O)ONC1Cc2cnc(CCc3cnsn3)cc2[N]1 + hydrogen atom ([H]),90.4
C-H,NC(=O)ONC1[CH]c2cnc(CCc3cnsn3)cc2N1 + hydrogen atom ([H]),87.5
C-H,NC(=O)ONC1Cc2cnc(C[CH]c3cnsn3)cc2N1 + hydrogen atom ([H]),86.6
N-H,NC(=O)O[N]C1Cc2cnc(CCc3cnsn3)cc2N1 + hydrogen atom ([H]),85.8
C-N,[NH]OC(N)=O + [CH]1Cc2cnc(CCc3cnsn3)cc2N1,70.7
C-C,[CH2]c1cc2c(cn1)CC(NOC(N)=O)N2 + [CH2]c1cnsn1,69.3
C-O,N[C]=O + [O]NC1Cc2cnc(CCc3cnsn3)cc2N1,68.4
N-O,NC([O])=O + [NH]C1Cc2cnc(CCc3cnsn3)cc2N1,58.1

**CP(C)C1CCCCC1NN**

bond,radicals formed,bond dissociation enthalpy (kcal/mol)
C-H,CP(C)C1CCC[CH]C1NN + hydrogen atom ([H]),99.5
C-H,CP(C)C1C[CH]CCC1NN + hydrogen atom ([H]),99.4
C-H,CP(C)C1CC[CH]CC1NN + hydrogen atom ([H]),99.0
C-H,CP(C)C1[CH]CCCC1NN + hydrogen atom ([H]),98.1
C-H,[CH2]P(C)C1CCCCC1NN + hydrogen atom ([H]),96.5
C-H,CP(C)[C]1CCCCC1NN + hydrogen atom ([H]),93.2
C-H,CP(C)C1CCCC[C]1NN + hydrogen atom ([H]),91.1
N-H,CP(C)C1CCCCC1N[NH] + hydrogen atom ([H]),80.4
N-H,CP(C)C1CCCCC1[N]N + hydrogen atom ([H]),79.1
C-P,methyl radical ([CH3]) + C[P]C1CCCCC1NN,73.2
C-P,C[P]C + NNC1[CH]CCCC1,70.7
C-N,CP(C)C1[CH]CCCC1 + [NH]N,66.6
N-N,CP(C)C1CCCCC1[NH] + amino radical ([NH2]),64.3